# Calculated electron affinities of radicals (isolated molecules, 298.15 K, machine-learned potential, ±2 kJ/mol)

radical: anion; electron affinity (kJ/mol)
[NH]C(=O)c1ccc(N)s1: [NH-]C(=O)c1ccc(N)s1; 285.7
[NH]c1ccc(C(N)=O)s1: [NH-]c1ccc(C(N)=O)s1; 209.0
[NH]CC=C(C1CCC1)C1CC1: [NH-]CC=C(C1CCC1)C1CC1; 89.4
[O]C(=O)CCc1ccc(F)cc1: O=C([O-])CCc1ccc(F)cc1; 350.7
O=C(O)[CH]Cc1ccc(F)cc1: O=C(O)[CH-]Cc1ccc(F)cc1; 194.9
[C]#CCCC(=O)N(C)CC(=O)O: [C-]#CCCC(=O)N(C)CC(=O)O; 341.5
C#CCCC(=O)N(C)[CH]C(=O)O: C#CCCC(=O)N(C)[CH-]C(=O)O; 206.2
[CH2]S(=O)(=O)CCCS(C)(=O)=O: [CH2-]S(=O)(=O)CCCS(C)(=O)=O; 267.2
CS(=O)(=O)[CH]CCS(C)(=O)=O: CS(=O)(=O)[CH-]CCS(C)(=O)=O; 252.4